Calculated deprotonation enthalpies (isolated molecules, 298.15 K, ±2 kJ/mol):

NC(O)C(=O)NCC(F)(F)F:

| ion formed | atom | deprotonation enthalpy (kJ/mol) |
| --- | --- | --- |
| NC(O)C(=O)[N-]CC(F)(F)F | N | 1428.0 |
| NC([O-])C(=O)NCC(F)(F)F | O | 1480.4 |
| [NH-]C(O)C(=O)NCC(F)(F)F | N | 1536.7 |
| N[C-](O)C(=O)NCC(F)(F)F | C | 1546.6 |

NC(O)C(=O)NCC(F)F:

| ion formed | atom | deprotonation enthalpy (kJ/mol) |
| --- | --- | --- |
| NC(O)C(=O)[N-]CC(F)F | N | 1439.0 |
| NC([O-])C(=O)NCC(F)F | O | 1485.7 |
| [NH-]C(O)C(=O)NCC(F)F | N | 1549.3 |
| N[C-](O)C(=O)NCC(F)F | C | 1550.4 |

NC(O)C(=O)NCC=O:

| ion formed | atom | deprotonation enthalpy (kJ/mol) |
| --- | --- | --- |
| NC(O)C(=O)[N-]CC=O | N | 1440.2 |
| NC(O)C(=O)N[CH-]C=O | C | 1450.6 |
| NC([O-])C(=O)NCC=O | O | 1488.7 |
| N[C-](O)C(=O)NCC=O | C | 1551.4 |
| [NH-]C(O)C(=O)NCC=O | N | 1552.1 |

NC(O)C(=O)NCCO:

| ion formed | atom | deprotonation enthalpy (kJ/mol) |
| --- | --- | --- |
| NC(O)C(=O)[N-]CCO | N | 1441.1 |
| NC([O-])C(=O)NCCO | O | 1472.9 |
| NC(O)C(=O)NCC[O-] | O | 1508.7 |
| N[C-](O)C(=O)NCCO | C | 1536.3 |
| [NH-]C(O)C(=O)NCCO | N | 1544.7 |

NC(O)C(=O)NCCc1ccccc1:

| ion formed | atom | deprotonation enthalpy (kJ/mol) |
| --- | --- | --- |
| NC(O)C(=O)[N-]CCc1ccccc1 | N | 1465.9 |
| NC([O-])C(=O)NCCc1ccccc1 | O | 1501.4 |
| [NH-]C(O)C(=O)NCCc1ccccc1 | N | 1561.3 |
| N[C-](O)C(=O)NCCc1ccccc1 | C | 1567.0 |

NC(O)C(=O)NCCl:

| ion formed | atom | deprotonation enthalpy (kJ/mol) |
| --- | --- | --- |
| NC(O)C(=O)[N-]CCl | N | 1439.0 |
| NC([O-])C(=O)NCCl | O | 1477.8 |
| [NH-]C(O)C(=O)NCCl | N | 1547.5 |